Calculated electron affinities of radicals (isolated molecules, 298.15 K, ±0.02 eV)

radical,anion,electron affinity (eV)
[CH2]C(=O)Oc1ccccc1C(F)(F)F,[CH2-]C(=O)Oc1ccccc1C(F)(F)F,2.429
CC(C)(C#N)[CH]C(N)=O,CC(C)(C#N)[CH-]C(N)=O,2.128
CC(C)(C#N)CC([NH])=O,CC(C)(C#N)CC([NH-])=O,3.358